## Bond lengths and angles (calculated, isolated molecules, atoms numbered as in the SMILES, hydrogens last)

### O=C(/C=C\O)OCCO

bond: length (Å)
O1=C2: 1.224
C2-C3: 1.449
C3=C4: 1.350
C4-O5: 1.326
C2-O6: 1.339
O6-C7: 1.440
C7-C8: 1.505
C8-O9: 1.413
C3-H10: 1.076
C4-H11: 1.081
O5-H12: 0.982
C7-H13: 1.089
C7-H14: 1.088
C8-H15: 1.093
C8-H16: 1.088
O9-H17: 0.960

angle: value (degrees)
O1-C2-C3: 124.3
O1-C2-O6: 122.2
C3-C2-O6: 113.5
C2-C3-C4: 119.5
C3-C4-O5: 125.4
C2-O6-C7: 115.4
O6-C7-C8: 106.1
C7-C8-O9: 112.1

### N#CC[C@H]1N[C@H]1c1ccc(C(F)(F)F)cc1

bond: length (Å)
N1#C2: 1.156
C2-C3: 1.464
C3-C4: 1.510
C4-N5: 1.466
N5-C6: 1.473
C6-C7: 1.490
C7:C8: 1.393
C8:C9: 1.391
C9:C10: 1.388
C10-C11: 1.500
C11-F12: 1.341
C11-F13: 1.337
C11-F14: 1.337
C10:C15: 1.392
C15:C16: 1.387
C6-C4: 1.482
C16:C7: 1.397
C3-H17: 1.090
C3-H18: 1.091
C4-H19: 1.082
N5-H20: 1.016
C6-H21: 1.083
C8-H22: 1.082
C9-H23: 1.080
C15-H24: 1.080
C16-H25: 1.082

angle: value (degrees)
N1-C2-C3: 177.8
C2-C3-C4: 110.7
C3-C4-N5: 119.4
C3-C4-C6: 120.3
N5-C4-C6: 59.9
C4-N5-C6: 60.6
N5-C6-C7: 120.9
N5-C6-C4: 59.5
C7-C6-C4: 120.9
C6-C7-C8: 121.2
C6-C7-C16: 119.7
C8-C7-C16: 119.2
C7-C8-C9: 120.6
C8-C9-C10: 119.6

### CC[Si@](C)(CF)[C@H]1CCCC[C@@](Oc2cncc(C)c2)(C(=O)O)N1

bond: length (Å)
C1-C2: 1.532
C2-Si3: 1.872
Si3-C4: 1.870
Si3-C5: 1.890
C5-F6: 1.408
Si3-C7: 1.901
C7-C8: 1.540
C8-C9: 1.522
C9-C10: 1.522
C10-C11: 1.527
C11-C12: 1.531
C12-O13: 1.485
O13-C14: 1.371
C14:C15: 1.393
C15:N16: 1.332
N16:C17: 1.337
C17:C18: 1.392
C18-C19: 1.501
C18:C20: 1.394
C12-C21: 1.541
C21=O22: 1.200
C21-O23: 1.334
C12-N24: 1.410
N24-C7: 1.464
C20:C14: 1.386
C1-H25: 1.089
C1-H26: 1.090
C1-H27: 1.091
C2-H28: 1.094
C2-H29: 1.093
C4-H30: 1.090
C4-H31: 1.091
C4-H32: 1.091
C5-H33: 1.091
C5-H34: 1.093
C7-H35: 1.097
C8-H36: 1.094
C8-H37: 1.094
C9-H38: 1.092
C9-H39: 1.095
C10-H40: 1.092
C10-H41: 1.091
C11-H42: 1.091
C11-H43: 1.092
C15-H44: 1.081
C17-H45: 1.084
C19-H46: 1.090
C19-H47: 1.088
C19-H48: 1.090
C20-H49: 1.083
O23-H50: 0.970
N24-H51: 1.009

angle: value (degrees)
C1-C2-Si3: 113.5
C2-Si3-C4: 111.7
C2-Si3-C5: 107.6
C2-Si3-C7: 108.8
C4-Si3-C5: 105.9
C4-Si3-C7: 108.9
C5-Si3-C7: 113.8
Si3-C5-F6: 110.7
Si3-C7-C8: 108.5
Si3-C7-N24: 109.4
C8-C7-N24: 114.4
C7-C8-C9: 115.5
C8-C9-C10: 114.1
C9-C10-C11: 113.3